# Computed proton affinities (isolated molecules, 298.15 K, from a machine-learned potential, ±0.4 kcal/mol)

## NC1(Cl)CCC1

| ion formed | atom | proton affinity (kcal/mol) |
| --- | --- | --- |
| [NH3+]C1(Cl)CCC1 | N | 208.3 |

## NC1(Cl)CCCC1

| ion formed | atom | proton affinity (kcal/mol) |
| --- | --- | --- |
| [NH3+]C1(Cl)CCCC1 | N | 210.0 |

## NC1(N)CCCCO1

| ion formed | atom | proton affinity (kcal/mol) |
| --- | --- | --- |
| NC1([NH3+])CCCCO1 | N | 223.6 |

## NC1(O)CCC2CCC21

| ion formed | atom | proton affinity (kcal/mol) |
| --- | --- | --- |
| [NH3+]C1(O)CCC2CCC21 | N | 220.4 |

## NC1(OCc2cnns2)Cc2ccccc2C(F)C1

| ion formed | atom | proton affinity (kcal/mol) |
| --- | --- | --- |
| [NH3+]C1(OCc2cnns2)Cc2ccccc2C(F)C1 | N | 221.3 |
| NC1(OCc2cn[nH+]s2)Cc2ccccc2C(F)C1 | N | 220.0 |
| NC1(OCc2c[nH+]ns2)Cc2ccccc2C(F)C1 | N | 220.0 |

## NC1(S)CCCN1

| ion formed | atom | proton affinity (kcal/mol) |
| --- | --- | --- |
| NC1(S)CCC[NH2+]1 | N | 224.9 |
| [NH3+]C1(S)CCCN1 | N | 220.8 |